Computed heats of reaction (isolated molecules, 298.15 K, machine-learned potential, ±0.02 eV)

reaction: type, reaction enthalpy (eV), ΔG (eV)
FCNc1ccccc1 + O[N+](=O)[O-] (nitric acid) -> O=[N+]([O-])c1cccc(NCF)c1 + O (water): nitration of the aromatic ring with nitric acid, -1.331, -1.266
FCNc1ccccc1 + ClCl (chlorine) -> FCNc1cccc(Cl)c1 + Cl (hydrogen chloride): chlorination of the aromatic ring, -1.280, -1.254
FCNc1ccccc1 + ClCl (chlorine) -> FC(Cl)Nc1ccccc1 + Cl (hydrogen chloride): chlorination of a saturated carbon, -1.258, -1.238
FCNc1ccccc1 + ClCl (chlorine) -> FCNc1ccccc1Cl + Cl (hydrogen chloride): chlorination of the aromatic ring, -1.314, -1.287
FCNc1ccccc1 + O[N+](=O)[O-] (nitric acid) -> O=[N+]([O-])c1ccccc1NCF + O (water): nitration of the aromatic ring with nitric acid, -1.354, -1.276
C=C(C)COOC(C)=O + O (water) -> CC(=O)OOCC(C)CO: addition of water to the C=C bond, -0.412, 0.102
C=C(C)COOC(C)=O + Br (hydrogen bromide) -> CC(=O)OOCC(C)CBr: addition of hydrogen bromide to the C=C bond, -0.664, -0.185
C=C(C)COOC(C)=O + C=CC=C (1,3-butadiene) -> CC(=O)OOCC1(C)CC=CCC1: Diels-Alder reaction with 1,3-butadiene, -1.700, -1.036
C=C(C)COOC(C)=O + C (methane) -> C=CCOOC(C)=O + CC (ethane): exchange of groups with methane, 0.302, 0.254
C=C(C)COOC(C)=O + ClCl (chlorine) -> C=C(C)C(Cl)OOC(C)=O + Cl (hydrogen chloride): chlorination of a saturated carbon, -1.301, -1.294
C=C(C)COOC(C)=O + Cl (hydrogen chloride) -> CC(=O)OOCC(C)(C)Cl: addition of hydrogen chloride to the C=C bond, -0.709, -0.238
C=C(C)COOC(C)=O + BrBr (bromine) -> CC(=O)OOCC(C)(Br)CBr: addition of bromine to the C=C bond, -1.222, -0.688
C=C(C)COOC(C)=O + O (water) -> CC(=O)OOCC(C)(C)O: addition of water to the C=C bond, -0.608, -0.093
C#CC(C)=NO + C (methane) -> C#CC=NO + CC (ethane): exchange of groups with methane, 0.338, 0.309
C#CC(C)=NO + [H][H] (hydrogen) -> C=CC(C)=NO: hydrogenation of the C#C bond to C=C, -1.926, -1.550
C#CC(C)=NO + [H][H] (hydrogen) -> C#CC(C)NO: hydrogenation of the C=N bond, -0.508, -0.131
C#CC(C)=NO + ClCl (chlorine) -> C#CC(CCl)=NO + Cl (hydrogen chloride): chlorination of a saturated carbon, -1.085, -1.070
C#CC(C)=NC + ClCl (chlorine) -> C#CC(C)=NCCl + Cl (hydrogen chloride): chlorination of a saturated carbon, -1.215, -1.184
C#CC(C)=NC + C (methane) -> C#C (acetylene) + CN=C(C)C: exchange of groups with methane, 0.174, 0.175
C#CC(C)=NC + C (methane) -> C#CC (propyne) + CC=NC: exchange of groups with methane, 0.048, 0.027
C#CC(C)=NC + [H][H] (hydrogen) -> C=CC(C)=NC: hydrogenation of the C#C bond to C=C, -1.922, -1.531
C#CC(C)=NC + [H][H] (hydrogen) -> C#CC(C)NC: hydrogenation of the C=N bond, -0.935, -0.519
N#CCc1ccccc1 (cyanomethylbenzene) + O (water) -> NC(=O)Cc1ccccc1: addition of water to the C≡N bond, -0.834, -0.353
N#CCc1ccccc1 (cyanomethylbenzene) + C (methane) -> C#N (hydrogen cyanide) + CCc1ccccc1 (ethylbenzene): exchange of groups with methane, 0.347, 0.328
N#CCc1ccccc1 (cyanomethylbenzene) + ClCl (chlorine) -> N#CC(Cl)c1ccccc1 + Cl (hydrogen chloride): chlorination of a saturated carbon, -1.029, -1.000
N#CCc1ccccc1 (cyanomethylbenzene) + O[N+](=O)[O-] (nitric acid) -> N#CCc1ccccc1[N+](=O)[O-] + O (water): nitration of the aromatic ring with nitric acid, -1.226, -1.144
N#CCc1ccccc1 (cyanomethylbenzene) + O[N+](=O)[O-] (nitric acid) -> N#CCc1ccc([N+](=O)[O-])cc1 + O (water): nitration of the aromatic ring with nitric acid, -1.273, -1.217
N#CCc1ccccc1 (cyanomethylbenzene) + ClCl (chlorine) -> N#CCc1cccc(Cl)c1 + Cl (hydrogen chloride): chlorination of the aromatic ring, -1.253, -1.228
N#CCc1ccccc1 (cyanomethylbenzene) + ClCl (chlorine) -> N#CCc1ccccc1Cl + Cl (hydrogen chloride): chlorination of the aromatic ring, -1.323, -1.292
N#CCc1ccccc1 (cyanomethylbenzene) + C (methane) -> CC#N (acetonitrile) + Cc1ccccc1 (toluene): exchange of groups with methane, -0.004, -0.077
O=C1OC(Br)CC1F -> O=C1OC=CC1F + Br (hydrogen bromide): loss of hydrogen bromide, 0.771, 0.300
O=C1OC(Br)CC1F + ClCl (chlorine) -> O=C1OC(Br)CC1(F)Cl + Cl (hydrogen chloride): chlorination of a saturated carbon, -1.161, -1.131
O=C1OC(Br)CC1F + ClCl (chlorine) -> O=C1OC(Cl)(Br)CC1F + Cl (hydrogen chloride): chlorination of a saturated carbon, -1.085, -1.055
O=C1OC(Br)CC1F + N (ammonia) -> NC1CC(F)C(=O)O1 + Br (hydrogen bromide): exchange of bromine for amino, -0.183, -0.155
O=C1OC(Br)CC1F + Cl (hydrogen chloride) -> O=C1OC(Cl)CC1F + Br (hydrogen bromide): exchange of bromine for chlorine, 0.048, 0.048
SCC=CC1CC1 + [H][H] (hydrogen) -> SCCCC1CC1: hydrogenation of the C=C bond, -1.213, -0.815
SCC=CC1CC1 + C (methane) -> C=CCS + CC1CC1 (methylcyclopropane): exchange of groups with methane, 0.226, 0.151
SCC=CC1CC1 + [H][H] (hydrogen) -> CC(C)C=CCS: opening of the three-membered ring with hydrogen, -1.637, -1.294
SCC=CC1CC1 + Br (hydrogen bromide) -> SCCC(Br)C1CC1: addition of hydrogen bromide to the C=C bond, -0.817, -0.323
SCC=CC1CC1 + Cl (hydrogen chloride) -> SCC(Cl)CC1CC1: addition of hydrogen chloride to the C=C bond, -0.677, -0.202
SCC=CC1CC1 + ClCl (chlorine) -> SCC=CC1CC1Cl + Cl (hydrogen chloride): chlorination of a saturated carbon, -1.233, -1.206
SCC=CC1CC1 + BrBr (bromine) -> SCC(Br)C(Br)C1CC1: addition of bromine to the C=C bond, -1.318, -0.786
SCC=CC1CC1 + ClCl (chlorine) -> SC(Cl)C=CC1CC1 + Cl (hydrogen chloride): chlorination of a saturated carbon, -1.188, -1.165
OCC1CCC(Br)C1 -> OCC1C=CCC1 + Br (hydrogen bromide): loss of hydrogen bromide, 0.698, 0.237
OCC1CCC(Br)C1 -> OCC1CC=CC1 + Br (hydrogen bromide): loss of hydrogen bromide, 0.732, 0.259
OCC1CCC(Br)C1 + ClCl (chlorine) -> OCC1(Cl)CCC(Br)C1 + Cl (hydrogen chloride): chlorination of a saturated carbon, -1.415, -1.376
OCC1CCC(Br)C1 -> O=CC1CCC(Br)C1 + [H][H] (hydrogen): loss of hydrogen from the alcohol, 0.742, 0.361
OCC1CCC(Br)C1 + ClCl (chlorine) -> OCC1CCC(Br)C1Cl + Cl (hydrogen chloride): chlorination of a saturated carbon, -1.295, -1.265
OCC1CCC(Br)C1 + C (methane) -> CC1CCC(Br)C1 + CO (methanol): exchange of groups with methane, 0.282, 0.181
OCC1CCC(Br)C1 + N (ammonia) -> NC1CCC(CO)C1 + Br (hydrogen bromide): exchange of bromine for amino, 0.119, 0.181
OCC1CCC(Br)C1 + Cl (hydrogen chloride) -> OCC1CCC(Cl)C1 + Br (hydrogen bromide): exchange of bromine for chlorine, 0.083, 0.079